A distorted molecule, calculated forces (eV/Å, ±0.009) and positions (Å). Atoms in the order of the SMILES, hydrogens last

**CC#C/C=C/[C@H](O)[Si](C)(C)C**

Energy above the relaxed shape: 3.569 eV

27
forces, positions
C 3.101 2.837 -2.218 -1.897 4.112 2.967
C -5.287 11.057 15.539 -1.507 3.272 1.821
C 5.560 -13.408 -16.058 -1.193 2.656 0.996
C -1.035 2.990 0.056 -0.884 1.608 -0.052
C -0.017 -0.740 -2.136 0.321 1.036 -0.081
C -1.862 -1.936 -0.697 0.815 0.163 -1.212
O 0.904 -0.435 1.632 -0.030 0.243 -2.457
Si 2.447 3.272 1.461 0.608 -1.836 -0.737
C 0.680 -3.897 4.441 1.437 -2.798 -2.059
C -0.389 -5.961 -4.084 1.750 -1.827 0.895
C 1.308 -2.134 -0.015 -1.180 -2.118 -0.434
H -1.032 -0.352 -0.921 -1.110 4.182 3.775
H -0.199 -1.651 1.424 -1.939 5.173 2.461
H -2.037 -0.483 1.065 -2.832 3.855 3.304
H 0.905 -0.587 1.368 -1.575 1.643 -0.953
H 0.549 0.081 0.975 1.036 1.237 0.667
H -0.003 0.207 0.273 1.853 0.338 -1.501
H -0.074 0.709 -0.290 -0.048 1.162 -2.690
H 0.706 2.705 -0.512 1.314 -3.982 -1.744
H 1.262 0.307 0.252 2.429 -2.612 -2.362
H -3.064 0.338 -4.510 0.901 -2.801 -2.874
H -0.407 2.218 -0.119 1.838 -2.991 1.155
H 0.824 1.004 0.039 2.752 -1.648 0.597
H -1.136 2.125 3.051 1.313 -1.351 1.653
H -0.764 1.528 0.783 -1.422 -1.600 0.444
H -0.294 0.253 -0.971 -1.262 -3.157 -0.039
H -0.642 -0.045 0.174 -1.709 -1.897 -1.347